# Computed tautomeric equilibria (gas phase, 298.15 K, ±0.4 kcal/mol)

tautomer A	tautomer B	ΔH (A to B) (kcal/mol)	ΔG (A to B) (kcal/mol)
COc1nc(CN)c[nH]1	COc1ncc(CN)[nH]1	-0.2	0.1